## Geometry (computed, isolated molecules, Å, at the energy minimum)

### CC(C)CC(=S)Br, C5H9BrS

Rotational constants (GHz): 1.739, 0.954, 0.710

16
CC(C)CC(=S)Br
C -0.130 -0.698 -1.691
C -0.397 -0.073 -0.328
C -0.214 1.438 -0.374
C 0.536 -0.719 0.707
C 0.347 -0.207 2.101
S 1.395 0.641 2.967
Br -1.380 -0.670 2.810
H -0.287 -1.776 -1.672
H -0.791 -0.273 -2.445
H 0.899 -0.511 -2.004
H -1.426 -0.294 -0.038
H -0.859 1.876 -1.135
H 0.819 1.690 -0.621
H -0.453 1.905 0.580
H 0.367 -1.798 0.715
H 1.573 -0.531 0.428

### NCNC(=O)c1cccc(N)c1, C8H11N3O

Rotational constants (GHz): 2.251, 0.480, 0.414

23
NCNC(=O)c1cccc(N)c1
N -0.900 -3.845 -1.005
C 0.381 -3.425 -0.493
N 0.639 -1.990 -0.495
C -0.077 -1.176 0.324
O -0.901 -1.623 1.109
C 0.195 0.292 0.213
C 1.378 0.805 -0.318
C 1.553 2.183 -0.373
C 0.567 3.042 0.088
C -0.617 2.532 0.628
N -1.633 3.390 1.046
C -0.789 1.151 0.689
H -1.632 -3.432 -0.443
H -1.028 -3.536 -1.959
H 1.174 -3.891 -1.073
H 0.458 -3.766 0.536
H 1.146 -1.580 -1.258
H 2.173 0.150 -0.644
H 2.472 2.593 -0.769
H 0.712 4.114 0.036
H -1.319 4.302 1.333
H -2.264 2.988 1.718
H -1.688 0.721 1.111

### CO[C@@]1(NN)CC[C@@H]2CCSC[C@@H]21, C9H18N2OS

Rotational constants (GHz): 1.230, 0.491, 0.451

31
CO[C@@]1(NN)CC[C@@H]2CCSC[C@@H]21
C 2.303 -0.127 1.795
O 1.794 0.750 0.812
C 0.359 0.807 0.694
N -0.267 1.377 1.858
N 0.310 2.607 2.293
C 0.133 1.631 -0.578
C 0.097 0.605 -1.731
C 0.308 -0.773 -1.076
C -0.273 -1.956 -1.844
C -1.793 -2.013 -1.856
S -2.474 -2.101 -0.187
C -1.749 -0.563 0.423
C -0.224 -0.575 0.352
H 2.214 -1.173 1.496
H 1.813 0.009 2.763
H 3.357 0.114 1.908
H -0.218 0.736 2.639
H -0.181 3.354 1.822
H 1.281 2.643 1.997
H -0.808 2.171 -0.492
H 0.934 2.358 -0.691
H -0.866 0.644 -2.241
H 0.861 0.800 -2.481
H 1.384 -0.933 -0.990
H 0.092 -1.917 -2.875
H 0.099 -2.885 -1.407
H -2.141 -2.906 -2.373
H -2.225 -1.149 -2.365
H -2.091 -0.451 1.450
H -2.166 0.270 -0.144
H 0.138 -1.352 1.028